Deprotonation enthalpies of NC(=O)C(Br)C[SiH3], calculated (gas phase, 298.15 K, from a machine-learned potential, ±1.8 kJ/mol):

ion formed: atom; deprotonation enthalpy (kJ/mol)
- NC(=O)[C-](Br)C[SiH3]: C; 1512